**Computed geometry (isolated molecules, Å, at the energy minimum)**

O=c1ccn(C(F)F)cc1, C6H5F2NO

Rotational constants (GHz): 3.624, 0.772, 0.716

15
O=c1ccn(C(F)F)cc1 C6H5F2NO
H -1.991 0.115 0.917
O 1.212 -3.027 0.770
C 1.495 -0.941 -0.305
F 0.022 2.887 -0.011
F -0.844 2.075 -1.812
H -1.785 2.042 -0.053
H -1.163 -2.138 1.519
C -0.792 1.913 -0.473
C -0.558 -1.469 0.927
N -0.278 0.636 -0.145
C 0.761 -1.923 0.492
H 1.492 1.014 -1.175
C -1.021 -0.245 0.606
C 0.975 0.268 -0.591
H 2.477 -1.206 -0.665

O=C(O)c1cc(CCCc2ccc3nnncc3c2)nnn1, C14H12N6O2

Rotational constants (GHz): 0.447, 0.306, 0.230

34
O=C(O)c1cc(CCCc2ccc3nnncc3c2)nnn1 C14H12N6O2
C 1.367 0.524 -1.741
C -1.611 2.374 -1.280
C -0.019 -0.607 -3.278
C -1.542 0.609 0.509
C 0.765 -2.428 1.335
H 0.122 -3.228 0.963
H 2.641 1.524 -0.323
N 0.972 1.406 -3.835
H 2.324 -0.211 1.419
C -1.209 1.876 0.082
O -1.252 3.625 -1.541
H 1.715 -2.889 1.613
N -0.339 1.136 2.482
O -2.205 1.673 -2.053
C 2.018 0.657 -0.495
C 0.139 -1.819 2.594
C 0.998 -1.437 0.227
N 1.537 1.504 -2.684
N 0.181 0.336 -4.163
C -1.037 0.253 1.747
H -0.759 3.956 -0.772
C 0.564 -0.591 -1.993
H -2.124 -0.053 -0.114
H -0.018 -2.620 3.315
H -0.665 -1.419 -3.589
C -1.200 -1.109 2.354
H 0.825 -1.109 3.059
N -0.503 2.722 0.834
H -0.256 -2.425 -1.198
C 1.836 -0.311 0.457
H -1.704 -0.983 3.313
H -1.846 -1.715 1.716
N -0.095 2.351 2.034
C 0.383 -1.574 -0.996

C1Cc2nn[nH]c2CO1, C5H7N3O

Rotational constants (GHz): 3.621, 1.561, 1.134

16
C1Cc2nn[nH]c2CO1 C5H7N3O
H -0.145 -1.417 -1.866
H -1.572 -0.382 -1.866
C 0.642 0.645 0.342
C -1.170 -1.322 0.036
H -0.310 0.121 2.187
H -1.929 -0.686 0.507
H 1.323 -0.544 2.003
C 0.406 -0.300 1.471
N 1.270 2.322 -0.976
H 1.854 2.290 0.972
N 1.333 1.801 0.267
C -0.708 -0.692 -1.278
O -0.088 -1.516 0.942
N 0.547 1.514 -1.697
H -1.596 -2.308 -0.128
C 0.142 0.474 -0.917

C#CCCN(C=O)CCN, C7H12N2O

Rotational constants (GHz): 1.551, 1.061, 0.907

22
C#CCCN(C=O)CCN C7H12N2O
H 1.801 -1.253 -1.124
H 2.194 -1.672 1.230
H -1.500 -1.567 3.298
H 0.567 -2.358 -0.529
C 0.257 -1.236 1.904
H -1.479 -1.988 -0.908
N 0.004 1.912 0.811
H 1.691 0.009 1.037
H -1.527 1.906 -0.699
N -0.113 -0.461 -0.970
H -0.471 1.156 1.289
C -1.354 -0.943 -1.226
C -0.444 1.980 -0.580
H -0.102 0.997 -2.451
C 1.356 -1.026 0.966
C 0.213 0.891 -1.412
C 0.929 -1.332 -0.472
H -0.128 2.938 -0.993
H 1.295 0.998 -1.354
H -0.258 2.759 1.296
O -2.246 -0.302 -1.748
C -0.685 -1.408 2.637

O=C(CC(F)F)OCc1ccc(C(F)(F)F)cc1, C11H9F5O2

Rotational constants (GHz): 1.009, 0.138, 0.133

27
O=C(CC(F)F)OCc1ccc(C(F)(F)F)cc1 C11H9F5O2
C -3.421 2.874 1.101
C -1.409 -0.931 -0.976
F 4.605 -0.587 1.081
C 2.303 -0.166 -1.119
H 2.971 0.554 -1.569
C -2.059 1.043 0.132
C 0.599 -2.035 0.033
C 4.287 -1.247 -0.042
F 5.007 -0.705 -1.028
H 0.526 0.708 -1.948
O -1.621 1.713 -0.768
H -1.650 -0.374 -1.877
C -2.659 1.608 1.392
H -1.841 1.843 2.073
H -1.859 -1.919 -1.016
O -2.051 -0.296 0.154
H -2.852 3.608 0.535
C 2.814 -1.182 -0.320
F -3.819 3.436 2.271
C 0.074 -1.020 -0.765
H 2.372 -2.911 0.873
H -0.065 -2.766 0.475
F 4.708 -2.506 0.117
C 0.934 -0.086 -1.339
C 1.965 -2.119 0.260
F -4.544 2.575 0.397
H -3.316 0.888 1.872